**Calculated heats of reaction (gas phase, 298.15 K, from a machine-learned potential, ±4 kJ/mol)**

reaction: type; reaction enthalpy (kJ/mol); ΔG (kJ/mol)
CC(C)(C)c1cccc(NCC#N)c1 + ClCl -> CC(C)(C)c1cccc(NC(Cl)C#N)c1 + Cl: chlorination of a saturated carbon; -114.5; -112.0